Calculated reaction enthalpies from bond strengths (gas phase, 298.15 K, bond dissociation enthalpies in kcal/mol, ±0.5 kcal/mol)

COC(=O)CC=O + OO → CO + O=CCC(=O)OO
Broken: C-O in COC(=O)CC=O 89.3, O-O in OO 50.1
Formed: C-O in CO 91.8, O-O in O=CCC(=O)OO 46.7
ΔH = 139.4 - 138.5 = 0.9 kcal/mol

CC(=O)NC(N)=S + [H][H] → CC(N)=O + NC=S
Broken: N-C in CC(=O)NC(N)=S 101.0, H-H in [H][H] 104.1
Formed: N-H in CC(N)=O 111.6, C-H in NC=S 92.4
ΔH = 205.1 - 204.0 = 1.1 kcal/mol